# Electron affinities of radicals, computed (gas phase, 298.15 K, machine-learned potential, ±2 kJ/mol)

{"radical": "[CH2]C(=O)CC#CCN(C)C", "anion": "[CH2-]C(=O)CC#CCN(C)C", "electron_affinity_kj_per_mol": 201.9}
{"radical": "CC(=O)[CH]C#CCN(C)C", "anion": "CC(=O)[CH-]C#CCN(C)C", "electron_affinity_kj_per_mol": 201.0}